Conformers of C#CC/C(COC(F)(F)F)=N/O, computed (isolated molecules, atoms numbered as in the SMILES, hydrogens last, ±0.4 kJ/mol)

conformer,shape,ΔE (kJ/mol)
1,C2-C3-C4-C5 -60°; C3-C4-C5-O6 -27°; C4-C5-O6-C7 167°; C5-O6-C7-F8 178°; C4-N11-O12-H18 -178°,0.0
2,C2-C3-C4-C5 -59°; C3-C4-C5-O6 -30°; C4-C5-O6-C7 -90°; C5-O6-C7-F8 176°; C4-N11-O12-H18 -177°,1.3
3,C2-C3-C4-C5 -56°; C3-C4-C5-O6 -114°; C4-C5-O6-C7 86°; C5-O6-C7-F8 -60°; C4-N11-O12-H18 178°,7.9